**Geometry of O=C(O)[C@H]1CC[C@@](Cl)([N+](=O)[O-])[C@@H]1C(=O)O, C7H8ClNO6, computed (gas phase, Å, at the energy minimum)**

Rotational constants (GHz): 0.818, 0.436, 0.403

23
O=C(O)[C@H]1CC[C@@](Cl)([N+](=O)[O-])[C@@H]1C(=O)O
O 1.459 1.705 1.686
C 1.930 0.975 0.854
O 3.254 0.794 0.701
C 1.152 0.121 -0.113
C 1.143 -1.373 0.324
C -0.319 -1.689 0.647
C -1.087 -0.762 -0.286
Cl -1.069 -1.375 -1.938
N -2.532 -0.611 0.190
O -3.433 -1.043 -0.493
O -2.648 -0.079 1.282
C -0.313 0.551 -0.172
C -0.608 1.557 -1.255
O 0.216 2.100 -1.938
O -1.927 1.789 -1.342
H 3.687 1.349 1.362
H 1.618 0.227 -1.090
H 1.496 -1.993 -0.496
H 1.790 -1.556 1.180
H -0.565 -1.391 1.666
H -0.589 -2.731 0.500
H -0.596 1.003 0.781
H -2.059 2.432 -2.051